Conformers, calculated (isolated molecules, atoms numbered as in the SMILES, hydrogens last, from a machine-learned potential, ±0.1 kcal/mol)

**NS(=O)(=O)c1nc([N+](=O)[O-])c(OCCOC(F)(F)F)o1**

{"conformer": "1", "shape": "H21-N1-S2-O3 -180°; N1-S2-C5-N6 0°; N6-C7-N8-O9 -178°; C7-C11-O12-C13 -145°; C11-O12-C13-C14 81°", "energy_above_the_lowest_kcal_per_mol": 0.00}
{"conformer": "2", "shape": "H21-N1-S2-O3 46°; N1-S2-C5-N6 6°; N6-C7-N8-O9 1°; C7-C11-O12-C13 -153°; C11-O12-C13-C14 82°", "energy_above_the_lowest_kcal_per_mol": 0.36}
{"conformer": "3", "shape": "H21-N1-S2-O3 179°; N1-S2-C5-N6 -2°; N6-C7-N8-O9 -179°; C7-C11-O12-C13 179°; C11-O12-C13-C14 -175°", "energy_above_the_lowest_kcal_per_mol": 0.53}
{"conformer": "4", "shape": "H21-N1-S2-O3 -180°; N1-S2-C5-N6 -1°; N6-C7-N8-O9 -180°; C7-C11-O12-C13 176°; C11-O12-C13-C14 -75°", "energy_above_the_lowest_kcal_per_mol": 0.87}
{"conformer": "5", "shape": "H21-N1-S2-O3 180°; N1-S2-C5-N6 -4°; N6-C7-N8-O9 4°; C7-C11-O12-C13 -71°; C11-O12-C13-C14 173°", "energy_above_the_lowest_kcal_per_mol": 1.10}

**NS(=O)(=O)c1nc2c([nH]1)CCCC2**

{"conformer": "1", "shape": "H14-N1-S2-O3 -50°; N1-S2-C5-N6 -47°", "energy_above_the_lowest_kcal_per_mol": 0.00}
{"conformer": "2", "shape": "H14-N1-S2-O3 -49°; N1-S2-C5-N6 -48°", "energy_above_the_lowest_kcal_per_mol": 0.02}
{"conformer": "3", "shape": "H14-N1-S2-O3 4°; N1-S2-C5-N6 67°", "energy_above_the_lowest_kcal_per_mol": 1.53}

**NS(=O)(=O)c1nc2ccc(NC(=O)c3ncco3)nc2o1**

{"conformer": "1", "shape": "H22-N1-S2-O3 48°; N1-S2-C5-N6 4°; C9-C10-N11-C12 1°; C10-N11-C12-O13 1°; N11-C12-C14-N15 1°", "energy_above_the_lowest_kcal_per_mol": 0.00}
{"conformer": "2", "shape": "H22-N1-S2-O3 -134°; N1-S2-C5-N6 114°; C9-C10-N11-C12 1°; C10-N11-C12-O13 0°; N11-C12-C14-N15 1°", "energy_above_the_lowest_kcal_per_mol": 1.67}
{"conformer": "3", "shape": "H22-N1-S2-O3 179°; N1-S2-C5-N6 -175°; C9-C10-N11-C12 0°; C10-N11-C12-O13 0°; N11-C12-C14-N15 0°", "energy_above_the_lowest_kcal_per_mol": 2.51}